## Geometry and vibrations (computed, isolated molecules, Å, at the energy minimum)

### CC(C)(C)[C@]12CSC[C@@H]1N[C@H](NN)[C@H]2O, C10H21N3OS

Frequencies (harmonic, cm-1): 37, 83, 107, 130, 167, 177, 198, 222, 242, 272, 287, 292, 299, 316, 339, 347, 352, 370, 385, 402, 432, 446, 484, 533, 575, 599, 626, 635, 696, 725, 751, 815, 836, 878, 928, 936, 948, 953, 954, 968, 983, 1015, 1028, 1041, 1051, 1080, 1114, 1116, 1132, 1141, 1154, 1187, 1194, 1223, 1241, 1247, 1253, 1263, 1274, 1278, 1314, 1317, 1332, 1378, 1397, 1401, 1409, 1426, 1429, 1438, 1468, 1489, 1491, 1493, 1498, 1504, 1515, 1520, 1532, 1537, 1670, 2906, 3024, 3032, 3037, 3041, 3077, 3083, 3093, 3104, 3106, 3111, 3123, 3137, 3148, 3153, 3166, 3463, 3490, 3506, 3582, 3824
Zero-point energy: 8.711 eV
Entropy at 298.15 K (vibrations below 60 cm^-1 counted as 60): 509.4 J/(mol K)
Rotational constants (GHz): 0.775, 0.437, 0.393

36
CC(C)(C)[C@]12CSC[C@@H]1N[C@H](NN)[C@H]2O
C 0.8571 -1.4075 2.1162
C 0.0107 -1.2127 0.8514
C -0.2595 -2.6217 0.2921
C -1.3380 -0.6476 1.3197
C 0.7065 -0.3630 -0.2822
C 2.0701 -0.9633 -0.6527
S 3.3372 -0.0841 0.3768
C 2.1953 1.2105 0.9849
C 1.1008 1.1060 -0.0441
N -0.1624 1.8249 0.0270
C -0.7824 1.3642 -1.2376
N -2.2139 1.4918 -1.2947
N -2.5659 2.8755 -1.1827
C -0.3196 -0.1122 -1.4230
O 0.2894 -0.3044 -2.6893
H 0.3895 -2.1857 2.7219
H 0.8894 -0.5074 2.7271
H 1.8773 -1.7153 1.8994
H -0.8968 -3.1633 0.9919
H -0.7664 -2.6041 -0.6720
H 0.6562 -3.1988 0.1768
H -1.7034 -1.2683 2.1395
H -2.0964 -0.6902 0.5368
H -1.2483 0.3785 1.6647
H 2.2994 -0.7921 -1.6990
H 2.1561 -2.0235 -0.4390
H 1.8714 1.0178 2.0023
H 2.7143 2.1659 0.9407
H 1.6047 1.3767 -0.9884
H -0.0106 2.8254 -0.0296
H -0.3852 1.9409 -2.0785
H -2.6163 0.9694 -0.5245
H -3.4658 2.9967 -1.6244
H -2.6590 3.1410 -0.2080
H -1.1849 -0.7683 -1.3405
H -0.3509 -0.0514 -3.3589

### C#Cc1nc2c(s1)C[C@H](/C=C(/F)c1ccsc1C=O)C2, C15H10FNOS2

Frequencies (harmonic, cm-1): 17, 23, 42, 65, 79, 118, 123, 130, 149, 175, 208, 215, 233, 261, 273, 315, 358, 398, 410, 443, 466, 476, 494, 509, 564, 577, 578, 596, 628, 646, 678, 679, 698, 699, 713, 718, 763, 771, 862, 865, 879, 911, 927, 955, 1003, 1006, 1018, 1077, 1103, 1130, 1141, 1149, 1162, 1200, 1212, 1235, 1254, 1262, 1311, 1339, 1340, 1376, 1406, 1414, 1443, 1457, 1459, 1492, 1499, 1554, 1561, 1727, 1731, 2169, 3006, 3034, 3037, 3077, 3097, 3105, 3161, 3220, 3250, 3461
Zero-point energy: 5.726 eV
Entropy at 298.15 K (vibrations below 60 cm^-1 counted as 60): 576.4 J/(mol K)
Rotational constants (GHz): 0.728, 0.110, 0.105

30
C#Cc1nc2c(s1)C[C@H](/C=C(/F)c1ccsc1C=O)C2
C 1.1872 -1.2038 -6.8847
C 1.0953 -1.1270 -5.6842
C 1.0357 -1.0185 -4.2704
N -0.0069 -1.3286 -3.5382
C 0.2826 -1.0799 -2.2309
C 1.5217 -0.5897 -1.9470
S 2.4171 -0.4194 -3.3868
C 1.7536 -0.4254 -0.4790
C 0.2924 -0.4938 0.0616
C 0.2199 -1.0499 1.4432
C -0.3296 -0.4487 2.4965
F -0.2443 -1.0664 3.6997
C -1.0418 0.8315 2.5602
C -2.0205 1.2431 1.6157
C -2.5404 2.4735 1.9113
S -1.8670 3.1447 3.3253
C -0.8617 1.7756 3.5558
C 0.0711 1.7538 4.6852
O 0.1454 2.6566 5.4916
C -0.5174 -1.3053 -0.9865
H 1.2521 -1.2788 -7.9419
H 2.2371 0.5084 -0.1977
H 2.3586 -1.2455 -0.0838
H -0.0908 0.5263 0.0522
H 0.6744 -2.0187 1.6190
H -2.3416 0.6396 0.7810
H -3.3024 3.0079 1.3689
H 0.7127 0.8650 4.7573
H -1.5475 -0.9595 -1.0631
H -0.5451 -2.3674 -0.7304

### C#Cc1nc2c(s1)C[C@H](/C=C(\F)c1ccsc1C=O)C2, C15H10FNOS2

Frequencies (harmonic, cm-1): 12, 24, 34, 42, 84, 116, 122, 125, 156, 158, 204, 213, 233, 246, 265, 317, 358, 399, 417, 431, 464, 478, 482, 532, 544, 577, 593, 628, 644, 661, 678, 680, 685, 710, 712, 745, 759, 767, 851, 862, 866, 906, 927, 942, 1005, 1006, 1018, 1073, 1096, 1130, 1139, 1145, 1162, 1199, 1210, 1229, 1257, 1285, 1316, 1330, 1338, 1378, 1408, 1414, 1438, 1459, 1469, 1493, 1499, 1555, 1565, 1716, 1723, 2169, 3032, 3033, 3049, 3087, 3104, 3112, 3183, 3224, 3250, 3460
Zero-point energy: 5.729 eV
Entropy at 298.15 K (vibrations below 60 cm^-1 counted as 60): 577.8 J/(mol K)
Rotational constants (GHz): 1.099, 0.090, 0.087

30
C#Cc1nc2c(s1)C[C@H](/C=C(\F)c1ccsc1C=O)C2
C 6.7660 2.5509 -2.2729
C 5.7020 2.1577 -1.8618
C 4.4695 1.7019 -1.3257
N 3.4529 1.2775 -2.0368
C 2.4365 0.9391 -1.1955
C 2.6538 1.0921 0.1405
S 4.2263 1.6940 0.4031
C 1.5003 0.6276 0.9704
C 0.3722 0.5486 -0.1048
C -0.6354 -0.5097 0.1875
C -1.9216 -0.2898 0.4639
F -2.3705 0.9846 0.5101
C -2.9483 -1.2925 0.7274
C -2.7755 -2.6662 0.3923
C -3.8608 -3.4241 0.7236
S -5.1073 -2.5084 1.4384
C -4.1854 -1.0624 1.3087
C -4.7957 0.1620 1.8407
O -5.9080 0.1607 2.3274
C 1.0865 0.3554 -1.4711
H 7.6973 2.8939 -2.6506
H 1.2277 1.2997 1.7821
H 1.7009 -0.3547 1.4060
H -0.1203 1.5195 -0.1257
H -0.3006 -1.5390 0.1832
H -1.8996 -3.0637 -0.0953
H -3.9890 -4.4812 0.5611
H -4.1979 1.0774 1.7842
H 0.5537 0.8523 -2.2796
H 1.1703 -0.7032 -1.7309